Bond lengths and angles, calculated (gas phase, atoms numbered as in the SMILES, hydrogens last):

C=C[C@@H]1CC[C@@H](S(N)(=O)=O)C[C@@H]1N(C(N)=O)C(=O)c1nccs1:

bond     length (Å)
C1=C2    1.332
C2-C3    1.499
C3-C4    1.531
C4-C5    1.524
C5-C6    1.526
C6-S7    1.779
S7-N8    1.651
S7=O9    1.432
S7=O10   1.430
C6-C11   1.524
C11-C12  1.535
C12-N13  1.489
N13-C14  1.422
C14-N15  1.343
C14=O16  1.216
N13-C17  1.379
C17=O18  1.224
C17-C19  1.495
C19:N20  1.306
N20:C21  1.365
C21:C22  1.367
C22:S23  1.702
C12-C3   1.555
S23:C19  1.723
C1-H24   1.083
C1-H25   1.080
C2-H26   1.086
C3-H27   1.096
C4-H28   1.087
C4-H29   1.091
C5-H30   1.089
C5-H31   1.094
C6-H32   1.088
N8-H33   1.010
N8-H34   1.010
C11-H35  1.092
C11-H36  1.088
C12-H37  1.081
N15-H38  1.002
N15-H39  1.006
C21-H40  1.078
C22-H41  1.076

angle      value (degrees)
C1-C2-C3   124.2
C2-C3-C4   111.8
C2-C3-C12  111.5
C4-C3-C12  116.0
C3-C4-C5   111.7
C4-C5-C6   109.9
C5-C6-S7   108.6
C5-C6-C11  111.6
S7-C6-C11  110.1
C6-S7-N8   102.9
C6-S7-O9   109.1
C6-S7-O10  107.7
N8-S7-O9   106.9
N8-S7-O10  107.9

C=C[C@@H]1CC[C@@H](S(N)(=O)=O)C[C@H]1N(C(N)=O)C(=O)c1nccs1:

bond     length (Å)
C1=C2    1.333
C2-C3    1.497
C3-C4    1.532
C4-C5    1.526
C5-C6    1.527
C6-S7    1.779
S7-N8    1.650
S7=O9    1.429
S7=O10   1.430
C6-C11   1.525
C11-C12  1.529
C12-N13  1.481
N13-C14  1.439
C14-N15  1.344
C14=O16  1.213
N13-C17  1.372
C17=O18  1.228
C17-C19  1.504
C19:N20  1.307
N20:C21  1.366
C21:C22  1.366
C22:S23  1.701
C12-C3   1.537
S23:C19  1.727
C1-H24   1.083
C1-H25   1.081
C2-H26   1.086
C3-H27   1.089
C4-H28   1.090
C4-H29   1.095
C5-H30   1.089
C5-H31   1.092
C6-H32   1.094
N8-H33   1.010
N8-H34   1.010
C11-H35  1.087
C11-H36  1.091
C12-H37  1.083
N15-H38  1.006
N15-H39  1.002
C21-H40  1.078
C22-H41  1.076

angle      value (degrees)
C1-C2-C3   123.7
C2-C3-C4   111.4
C2-C3-C12  111.0
C4-C3-C12  107.5
C3-C4-C5   111.9
C4-C5-C6   109.9
C5-C6-S7   109.0
C5-C6-C11  111.4
S7-C6-C11  111.5
C6-S7-N8   102.9
C6-S7-O9   108.5
C6-S7-O10  107.6
N8-S7-O9   107.8
N8-S7-O10  107.2

C=C[C@@H]1CC[C@H](S(N)(=O)=O)C[C@@H]1N(C(N)=O)C(=O)c1nccs1:

bond     length (Å)
C1=C2    1.332
C2-C3    1.499
C3-C4    1.540
C4-C5    1.526
C5-C6    1.528
C6-S7    1.778
S7-N8    1.648
S7=O9    1.431
S7=O10   1.430
C6-C11   1.524
C11-C12  1.527
C12-N13  1.480
N13-C14  1.439
C14-N15  1.345
C14=O16  1.211
N13-C17  1.374
C17=O18  1.225
C17-C19  1.496
C19:N20  1.307
N20:C21  1.366
C21:C22  1.367
C22:S23  1.702
C12-C3   1.539
S23:C19  1.723
C1-H24   1.080
C1-H25   1.083
C2-H26   1.083
C3-H27   1.094
C4-H28   1.094
C4-H29   1.090
C5-H30   1.089
C5-H31   1.091
C6-H32   1.094
N8-H33   1.010
N8-H34   1.010
C11-H35  1.089
C11-H36  1.086
C12-H37  1.085
N15-H38  1.007
N15-H39  1.003
C21-H40  1.078
C22-H41  1.076

angle      value (degrees)
C1-C2-C3   122.7
C2-C3-C4   111.2
C2-C3-C12  116.5
C4-C3-C12  106.6
C3-C4-C5   112.9
C4-C5-C6   110.1
C5-C6-S7   108.5
C5-C6-C11  111.4
S7-C6-C11  111.5
C6-S7-N8   103.2
C6-S7-O9   107.8
C6-S7-O10  108.1
N8-S7-O9   106.9
N8-S7-O10  108.3

C[C@@H](CN)Oc1cnccc1OC(F)(F)F:

bond     length (Å)
C1-C2    1.514
C2-C3    1.512
C3-N4    1.456
C2-O5    1.439
O5-C6    1.346
C6:C7    1.397
C7:N8    1.335
N8:C9    1.330
C9:C10   1.391
C10:C11  1.378
C11-O12  1.391
O12-C13  1.350
C13-F14  1.335
C13-F15  1.319
C13-F16  1.330
C11:C6   1.397
C1-H17   1.088
C1-H18   1.089
C1-H19   1.089
C2-H20   1.092
C3-H21   1.096
C3-H22   1.090
N4-H23   1.010
N4-H24   1.012
C7-H25   1.080
C9-H26   1.081
C10-H27  1.079

angle        value (degrees)
C1-C2-C3     112.3
C1-C2-O5     110.5
C3-C2-O5     104.7
C2-C3-N4     109.9
C2-O5-C6     118.9
O5-C6-C7     126.4
O5-C6-C11    116.9
C7-C6-C11    116.7
C6-C7-N8     123.6
C7-N8-C9     118.3
N8-C9-C10    123.1
C9-C10-C11   118.0
C10-C11-O12  120.9
C10-C11-C6   120.4

N[C@@H](C(=O)OCBr)C(F)(F)F:

bond    length (Å)
N1-C2   1.440
C2-C3   1.518
C3=O4   1.196
C3-O5   1.350
O5-C6   1.407
C6-Br7  1.936
C2-C8   1.530
C8-F9   1.333
C8-F10  1.339
C8-F11  1.332
N1-H12  1.010
N1-H13  1.012
C2-H14  1.089
C6-H15  1.080
C6-H16  1.083

angle       value (degrees)
N1-C2-C3    108.4
N1-C2-C8    113.6
C3-C2-C8    109.3
C2-C3-O4    124.2
C2-C3-O5    111.0
O4-C3-O5    124.8
C3-O5-C6    115.3
O5-C6-Br7   111.2
C2-C8-F9    111.9
C2-C8-F10   109.6
C2-C8-F11   112.0
F9-C8-F10   107.5
F9-C8-F11   108.0
F10-C8-F11  107.7

FC(F)c1ccc(Cc2ccccc2)[nH]1:

bond     length (Å)
F1-C2    1.367
C2-F3    1.366
C2-C4    1.473
C4:C5    1.373
C5:C6    1.420
C6:C7    1.377
C7-C8    1.496
C8-C9    1.509
C9:C10   1.396
C10:C11  1.388
C11:C12  1.393
C12:C13  1.388
C13:C14  1.393
C7:N15   1.367
N15:C4   1.369
C14:C9   1.392
C2-H16   1.088
C5-H17   1.077
C6-H18   1.076
C8-H19   1.090
C8-H20   1.092
C10-H21  1.083
C11-H22  1.081
C12-H23  1.081
C13-H24  1.081
C14-H25  1.083
N15-H26  1.005

angle      value (degrees)
F1-C2-F3   105.3
F1-C2-C4   111.2
F3-C2-C4   111.4
C2-C4-C5   129.9
C2-C4-N15  122.1
C5-C4-N15  108.0
C4-C5-C6   107.0
C5-C6-C7   107.6
C6-C7-C8   131.1
C6-C7-N15  107.6
C8-C7-N15  121.2
C7-C8-C9   112.3
C8-C9-C10  120.3
C8-C9-C14  120.8